Conformers, computed (isolated molecules, atoms numbered as in the SMILES, hydrogens last, ±0.4 kJ/mol)

CC(C)(C)[C@H]1SC[C@@H]2[C@H](O)[C@H](C(=O)Nc3ccn[nH]3)C[C@H]21:

conformer	shape	energy above the lowest (kJ/mol)
1	C1-C2-C5-S6 50°; C8-C9-O10-H36 -172°; C9-C11-C12-O13 15°; C11-C12-N14-C15 -176°; C12-N14-C15-C16 179°; hydrogen bond O10-H···O13 2.01 Å; hydrogen bond N19-H···O13 2.09 Å	0.00
2	C1-C2-C5-S6 53°; C8-C9-O10-H36 -83°; C9-C11-C12-O13 -69°; C11-C12-N14-C15 -178°; C12-N14-C15-C16 179°; hydrogen bond O10-H···O13 2.03 Å; hydrogen bond N19-H···O13 2.08 Å	3.54
3	C1-C2-C5-S6 164°; C8-C9-O10-H36 70°; C9-C11-C12-O13 154°; C11-C12-N14-C15 -178°; C12-N14-C15-C16 179°; hydrogen bond N14-H···O10 1.87 Å; hydrogen bond N19-H···O13 2.07 Å	4.61
4	C1-C2-C5-S6 -71°; C8-C9-O10-H36 -45°; C9-C11-C12-O13 175°; C11-C12-N14-C15 179°; C12-N14-C15-C16 180°; hydrogen bond N14-H···O10 1.92 Å; hydrogen bond N19-H···O13 2.07 Å	8.37
5	C1-C2-C5-S6 168°; C8-C9-O10-H36 -178°; C9-C11-C12-O13 -114°; C11-C12-N14-C15 180°; C12-N14-C15-C16 -178°; hydrogen bond N19-H···O13 2.08 Å	10.80

CC(C)(C)[C@H]1SC[C@@H]2[C@H](O)[C@@H](C(=O)Nc3ccn[nH]3)C[C@H]21:

conformer	shape	energy above the lowest (kJ/mol)
1	C1-C2-C5-S6 -67°; C8-C9-O10-H36 70°; C9-C11-C12-O13 113°; C11-C12-N14-C15 176°; C12-N14-C15-C16 -178°; hydrogen bond N19-H···O13 2.09 Å	0.00
2	C1-C2-C5-S6 -68°; C8-C9-O10-H36 68°; C9-C11-C12-O13 78°; C11-C12-N14-C15 176°; C12-N14-C15-C16 -180°; hydrogen bond N19-H···O13 2.07 Å	0.55
3	C1-C2-C5-S6 -67°; C8-C9-O10-H36 -50°; C9-C11-C12-O13 90°; C11-C12-N14-C15 175°; C12-N14-C15-C16 -177°; hydrogen bond N19-H···O13 2.09 Å	5.55
4	C1-C2-C5-S6 170°; C8-C9-O10-H36 -53°; C9-C11-C12-O13 118°; C11-C12-N14-C15 177°; C12-N14-C15-C16 -179°; hydrogen bond N19-H···O13 2.09 Å	5.79
5	C1-C2-C5-S6 54°; C8-C9-O10-H36 168°; C9-C11-C12-O13 38°; C11-C12-N14-C15 -175°; C12-N14-C15-C16 177°; hydrogen bond N19-H···O13 2.08 Å	6.23